Computed vibrations (gas phase, harmonic):

NC[C@@H]1O[C@H]1[C@H]1CO1, C5H9NO2

Vibrational wavenumbers, cm⁻¹: 87, 122, 168, 209, 232, 263, 346, 480, 604, 647, 763, 815, 876, 890, 899, 936, 993, 1015, 1074, 1100, 1124, 1137, 1152, 1168, 1177, 1210, 1268, 1288, 1313, 1361, 1437, 1438, 1509, 1517, 1525, 1650, 2987, 3070, 3121, 3135, 3150, 3161, 3224, 3512, 3601
Zero-point energy: 89.7 kcal/mol
Entropy at 298.15 K (vibrations below 60 cm^-1 counted as 60): 366.3 J/(mol K)
Rotational constants (GHz): 6.283, 1.134, 1.101

NC[C@@H]1O[C@@H]1c1ccc(Cl)cc1, C9H10ClNO

Vibrational wavenumbers, cm⁻¹: 38, 49, 82, 142, 180, 228, 269, 301, 326, 347, 416, 455, 472, 518, 559, 638, 682, 736, 796, 825, 841, 848, 862, 907, 967, 979, 992, 1035, 1048, 1085, 1112, 1119, 1121, 1166, 1191, 1201, 1231, 1275, 1310, 1315, 1328, 1383, 1417, 1439, 1490, 1516, 1534, 1620, 1650, 1662, 3029, 3087, 3124, 3145, 3175, 3202, 3213, 3216, 3505, 3595
Zero-point energy: 110.1 kcal/mol
Entropy at 298.15 K (vibrations below 60 cm^-1 counted as 60): 438.8 J/(mol K)
Rotational constants (GHz): 1.802, 0.401, 0.382

NC[C@@H]1O[C@H]1c1ccc(Cl)cc1, C9H10ClNO

Vibrational wavenumbers, cm⁻¹: 50, 58, 83, 166, 176, 203, 247, 282, 321, 364, 401, 416, 494, 531, 605, 638, 696, 725, 794, 831, 845, 857, 883, 894, 955, 968, 988, 1019, 1035, 1109, 1118, 1121, 1132, 1142, 1192, 1204, 1237, 1274, 1307, 1316, 1326, 1371, 1429, 1438, 1496, 1511, 1535, 1623, 1651, 1651, 2983, 3070, 3121, 3162, 3181, 3195, 3213, 3214, 3514, 3605
Zero-point energy: 110.0 kcal/mol
Entropy at 298.15 K (vibrations below 60 cm^-1 counted as 60): 439.0 J/(mol K)
Rotational constants (GHz): 3.237, 0.311, 0.296

NC[C@@H]1O[C@@H]1c1ccc(F)cc1, C9H10FNO

Vibrational wavenumbers, cm⁻¹: 40, 50, 95, 154, 202, 236, 275, 351, 358, 413, 424, 468, 492, 543, 593, 641, 719, 766, 819, 836, 842, 847, 865, 909, 961, 978, 988, 1034, 1050, 1084, 1108, 1115, 1165, 1173, 1200, 1231, 1263, 1277, 1312, 1319, 1329, 1383, 1420, 1446, 1492, 1516, 1555, 1642, 1661, 1662, 3030, 3087, 3123, 3145, 3177, 3204, 3217, 3218, 3506, 3597
Zero-point energy: 110.9 kcal/mol
Entropy at 298.15 K (vibrations below 60 cm^-1 counted as 60): 427.9 J/(mol K)
Rotational constants (GHz): 1.853, 0.532, 0.500

NC[C@@H]1O[C@H]1c1ccc(F)cc1, C9H10FNO

Vibrational wavenumbers, cm⁻¹: 51, 69, 88, 178, 198, 208, 255, 331, 350, 422, 425, 430, 532, 564, 608, 641, 727, 768, 815, 833, 845, 866, 885, 894, 954, 962, 983, 1020, 1033, 1106, 1115, 1132, 1142, 1174, 1204, 1236, 1263, 1276, 1313, 1319, 1324, 1373, 1434, 1443, 1500, 1511, 1556, 1645, 1651, 1662, 2983, 3069, 3120, 3162, 3182, 3196, 3216, 3217, 3513, 3604
Zero-point energy: 110.9 kcal/mol
Entropy at 298.15 K (vibrations below 60 cm^-1 counted as 60): 428.0 J/(mol K)
Rotational constants (GHz): 3.243, 0.405, 0.379

NC[C@@H]1O[C@@H]1c1ccc([N+](=O)[O-])cc1, C9H10N2O3

Vibrational wavenumbers, cm⁻¹: 33, 42, 62, 78, 136, 172, 220, 254, 284, 307, 333, 419, 447, 456, 506, 532, 554, 636, 669, 711, 763, 795, 824, 846, 856, 867, 884, 908, 978, 988, 1005, 1034, 1047, 1085, 1112, 1120, 1133, 1164, 1192, 1201, 1232, 1278, 1312, 1324, 1346, 1381, 1388, 1418, 1445, 1490, 1516, 1537, 1586, 1652, 1654, 1663, 3029, 3089, 3128, 3148, 3183, 3211, 3235, 3236, 3508, 3598
Zero-point energy: 117.6 kcal/mol
Entropy at 298.15 K (vibrations below 60 cm^-1 counted as 60): 467.3 J/(mol K)
Rotational constants (GHz): 1.571, 0.342, 0.333